Computed reaction enthalpies from bond strengths (isolated molecules, 298.15 K, bond dissociation enthalpies in kJ/mol, machine-learned potential, ±2 kJ/mol):

C=CCC(C)(C)C(=O)O + hydrogen sulfide, S -> CC(C)(CS)C(=O)O + ethylene, C=C
Broken: C-C in C=CCC(C)(C)C(=O)O 422.8, S-H in hydrogen sulfide, S 380.5
Formed: C-S in CC(C)(CS)C(=O)O 317.7, C-H in ethylene, C=C 462.1
ΔH = 803.3 - 779.8 = 23.5 kJ/mol